Conformers (computed, isolated molecules, atoms numbered as in the SMILES, hydrogens last, ±0.1 kcal/mol):

C=C[C@H](N/C=C\[S@](C)=O)N(C)C:

conformer,shape,ΔE (kcal/mol)
1,C1-C2-C3-N4 -111°; C2-C3-N4-C5 -67°; C3-N4-C5-C6 162°; C5-C6-S7-C8 87°; C2-C3-N10-C11 -175°; hydrogen bond N4-H···O9 1.92 Å,0.00
2,C1-C2-C3-N4 -115°; C2-C3-N4-C5 125°; C3-N4-C5-C6 167°; C5-C6-S7-C8 85°; C2-C3-N10-C11 -58°; hydrogen bond N4-H···O9 1.95 Å,0.18
3,C1-C2-C3-N4 147°; C2-C3-N4-C5 -47°; C3-N4-C5-C6 -160°; C5-C6-S7-C8 136°; C2-C3-N10-C11 -163°; hydrogen bond N4-H···O9 1.98 Å,0.90
4,C1-C2-C3-N4 -22°; C2-C3-N4-C5 -56°; C3-N4-C5-C6 -160°; C5-C6-S7-C8 137°; C2-C3-N10-C11 -169°; hydrogen bond N4-H···O9 1.99 Å,1.06
5,C1-C2-C3-N4 -112°; C2-C3-N4-C5 -69°; C3-N4-C5-C6 -159°; C5-C6-S7-C8 139°; C2-C3-N10-C11 -179°; hydrogen bond N4-H···O9 1.99 Å,1.65

C=C[C@H](N/C=C\[S@@](C)=O)N(C)C:

conformer,shape,ΔE (kcal/mol)
1,C1-C2-C3-N4 -7°; C2-C3-N4-C5 104°; C3-N4-C5-C6 -164°; C5-C6-S7-C8 -84°; C2-C3-N10-C11 66°; hydrogen bond N4-H···O9 1.93 Å,0.00
2,C1-C2-C3-N4 147°; C2-C3-N4-C5 -47°; C3-N4-C5-C6 -160°; C5-C6-S7-C8 -89°; C2-C3-N10-C11 -162°; hydrogen bond N4-H···O9 1.92 Å,1.42
3,C1-C2-C3-N4 -134°; C2-C3-N4-C5 176°; C3-N4-C5-C6 -164°; C5-C6-S7-C8 -86°; C2-C3-N10-C11 -74°; hydrogen bond N4-H···O9 1.93 Å,1.56
4,C1-C2-C3-N4 -134°; C2-C3-N4-C5 177°; C3-N4-C5-C6 -162°; C5-C6-S7-C8 -87°; C2-C3-N10-C11 -74°; hydrogen bond N4-H···O9 1.93 Å,1.57
5,C1-C2-C3-N4 -125°; C2-C3-N4-C5 85°; C3-N4-C5-C6 -161°; C5-C6-S7-C8 -87°; C2-C3-N10-C11 -173°; hydrogen bond N4-H···O9 1.90 Å,3.08

C=C[C@H](N/C=C\[S@](C)=O)c1ccc(C#N)cc1:

conformer,shape,ΔE (kcal/mol)
1,C1-C2-C3-N4 124°; C2-C3-N4-C5 167°; C3-N4-C5-C6 154°; C5-C6-S7-C8 89°; C2-C3-C10-C11 94°; hydrogen bond N4-H···O9 1.94 Å,0.00
2,C1-C2-C3-N4 -122°; C2-C3-N4-C5 57°; C3-N4-C5-C6 158°; C5-C6-S7-C8 92°; C2-C3-C10-C11 -94°; hydrogen bond N4-H···O9 1.90 Å,1.68
3,C1-C2-C3-N4 -116°; C2-C3-N4-C5 -65°; C3-N4-C5-C6 -153°; C5-C6-S7-C8 139°; C2-C3-C10-C11 153°; hydrogen bond N4-H···O9 2.00 Å,4.12

C=C[C@H](N/C=C/[S@](C)=O)c1ccc(N)cc1:

conformer,shape,ΔE (kcal/mol)
1,C1-C2-C3-N4 -116°; C2-C3-N4-C5 166°; C3-N4-C5-C6 16°; C5-C6-S7-C8 119°; C2-C3-C10-C11 -85°,0.00
2,C1-C2-C3-N4 -117°; C2-C3-N4-C5 168°; C3-N4-C5-C6 13°; C5-C6-S7-C8 -127°; C2-C3-C10-C11 -92°,0.19
3,C1-C2-C3-N4 124°; C2-C3-N4-C5 166°; C3-N4-C5-C6 2°; C5-C6-S7-C8 -130°; C2-C3-C10-C11 -92°,0.30
4,C1-C2-C3-N4 -131°; C2-C3-N4-C5 77°; C3-N4-C5-C6 -12°; C5-C6-S7-C8 114°; C2-C3-C10-C11 -114°,0.75
5,C1-C2-C3-N4 -132°; C2-C3-N4-C5 78°; C3-N4-C5-C6 -12°; C5-C6-S7-C8 114°; C2-C3-C10-C11 27°,1.31

C=C[C@H](N/C=C/[S@@](C)=O)c1ccc(N)cc1:

conformer,shape,ΔE (kcal/mol)
1,C1-C2-C3-N4 5°; C2-C3-N4-C5 81°; C3-N4-C5-C6 -16°; C5-C6-S7-C8 -117°; C2-C3-C10-C11 -140°,0.00
2,C1-C2-C3-N4 125°; C2-C3-N4-C5 172°; C3-N4-C5-C6 -8°; C5-C6-S7-C8 -117°; C2-C3-C10-C11 -87°,0.20
3,C1-C2-C3-N4 -7°; C2-C3-N4-C5 160°; C3-N4-C5-C6 148°; C5-C6-S7-C8 -113°; C2-C3-C10-C11 40°,2.11
4,C1-C2-C3-N4 -5°; C2-C3-N4-C5 148°; C3-N4-C5-C6 -19°; C5-C6-S7-C8 129°; C2-C3-C10-C11 37°,2.15
5,C1-C2-C3-N4 8°; C2-C3-N4-C5 75°; C3-N4-C5-C6 159°; C5-C6-S7-C8 -114°; C2-C3-C10-C11 49°,2.38

C=C[C@H](N/C=C\[S@](C)=O)c1ccc(N)cc1:

conformer,shape,ΔE (kcal/mol)
1,C1-C2-C3-N4 0°; C2-C3-N4-C5 -82°; C3-N4-C5-C6 161°; C5-C6-S7-C8 85°; C2-C3-C10-C11 -159°; hydrogen bond N4-H···O9 1.94 Å,0.00
2,C1-C2-C3-N4 -3°; C2-C3-N4-C5 168°; C3-N4-C5-C6 158°; C5-C6-S7-C8 87°; C2-C3-C10-C11 -85°; hydrogen bond N4-H···O9 1.92 Å,0.01
3,C1-C2-C3-N4 0°; C2-C3-N4-C5 -81°; C3-N4-C5-C6 160°; C5-C6-S7-C8 85°; C2-C3-C10-C11 -155°; hydrogen bond N4-H···O9 1.93 Å,0.01
4,C1-C2-C3-N4 -120°; C2-C3-N4-C5 -71°; C3-N4-C5-C6 159°; C5-C6-S7-C8 89°; C2-C3-C10-C11 -11°; hydrogen bond N4-H···O9 1.93 Å,1.42
5,C1-C2-C3-N4 8°; C2-C3-N4-C5 76°; C3-N4-C5-C6 -158°; C5-C6-S7-C8 141°; C2-C3-C10-C11 43°; hydrogen bond N4-H···O9 2.04 Å,1.69